Conformers (computed, isolated molecules, atoms numbered as in the SMILES, hydrogens last, ±0.004 eV)

**CC#CCC(=O)O[C@@H](C)Cc1ccc(C#N)cc1**

conformer	shape	ΔE (eV)
1	C3-C4-C5-O6 102°; C4-C5-O7-C8 173°; C5-O7-C8-C9 87°; O7-C8-C10-C11 57°; C8-C10-C11-C12 -101°	0.000
2	C3-C4-C5-O6 47°; C4-C5-O7-C8 177°; C5-O7-C8-C9 137°; O7-C8-C10-C11 55°; C8-C10-C11-C12 81°	0.028
3	C3-C4-C5-O6 160°; C4-C5-O7-C8 -177°; C5-O7-C8-C9 83°; O7-C8-C10-C11 -63°; C8-C10-C11-C12 77°	0.052
4	C3-C4-C5-O6 5°; C4-C5-O7-C8 -179°; C5-O7-C8-C9 158°; O7-C8-C10-C11 168°; C8-C10-C11-C12 -74°	0.061
5	C3-C4-C5-O6 -1°; C4-C5-O7-C8 179°; C5-O7-C8-C9 157°; O7-C8-C10-C11 168°; C8-C10-C11-C12 -76°	0.061

**CC(C)C[C@@H](CN)c1ccccc1**

conformer	shape	ΔE (eV)
1	C1-C2-C4-C5 -60°; C2-C4-C5-C6 180°; C4-C5-C6-N7 -173°; C5-C6-N7-H26 180°; C4-C5-C8-C9 123°	0.000
2	C1-C2-C4-C5 56°; C2-C4-C5-C6 59°; C4-C5-C6-N7 -177°; C5-C6-N7-H26 -63°; C4-C5-C8-C9 -61°	0.043
3	C1-C2-C4-C5 -61°; C2-C4-C5-C6 179°; C4-C5-C6-N7 -64°; C5-C6-N7-H26 -57°; C4-C5-C8-C9 124°	0.048
4	C1-C2-C4-C5 -165°; C2-C4-C5-C6 163°; C4-C5-C6-N7 -178°; C5-C6-N7-H26 -59°; C4-C5-C8-C9 126°	0.071
5	C1-C2-C4-C5 175°; C2-C4-C5-C6 179°; C4-C5-C6-N7 -174°; C5-C6-N7-H26 -175°; C4-C5-C8-C9 -61°	0.082

**O=C(Nc1cccc2ccnnc12)[C@@H]1C[C@@H](S)S[C@@H]1NO**

conformer	shape	ΔE (eV)
1	O1-C2-N3-C4 5°; C2-N3-C4-C5 -3°; O1-C2-C14-C15 34°; C15-C16-S17-H32 -67°; S18-C19-N20-O21 -56°; hydrogen bond O21-H···O1 2.01 Å	0.000
2	O1-C2-N3-C4 -3°; C2-N3-C4-C5 4°; O1-C2-C14-C15 105°; C15-C16-S17-H32 -71°; S18-C19-N20-O21 146°; hydrogen bond O21-H···O1 1.84 Å	0.067
3	O1-C2-N3-C4 6°; C2-N3-C4-C5 -8°; O1-C2-C14-C15 13°; C15-C16-S17-H32 -67°; S18-C19-N20-O21 58°	0.093
4	O1-C2-N3-C4 -1°; C2-N3-C4-C5 5°; O1-C2-C14-C15 13°; C15-C16-S17-H32 64°; S18-C19-N20-O21 -178°; hydrogen bond N3-H···O21 2.07 Å	0.094
5	O1-C2-N3-C4 -1°; C2-N3-C4-C5 0°; O1-C2-C14-C15 124°; C15-C16-S17-H32 78°; S18-C19-N20-O21 68°; hydrogen bond N20-H···O1 2.09 Å	0.116

**O=C(Nc1cccc2ccnnc12)[C@@H]1C[C@@H](S)S[C@H]1NO**

conformer	shape	ΔE (eV)
1	O1-C2-N3-C4 6°; C2-N3-C4-C5 -14°; O1-C2-C14-C15 9°; C15-C16-S17-H32 60°; S18-C19-N20-O21 174°; hydrogen bond N3-H···O21 2.19 Å	0.000
2	O1-C2-N3-C4 -4°; C2-N3-C4-C5 8°; O1-C2-C14-C15 -5°; C15-C16-S17-H32 -70°; S18-C19-N20-O21 56°	0.018
3	O1-C2-N3-C4 0°; C2-N3-C4-C5 0°; O1-C2-C14-C15 59°; C15-C16-S17-H32 175°; S18-C19-N20-O21 55°	0.026
4	O1-C2-N3-C4 2°; C2-N3-C4-C5 -3°; O1-C2-C14-C15 64°; C15-C16-S17-H32 -65°; S18-C19-N20-O21 171°	0.038
5	O1-C2-N3-C4 -4°; C2-N3-C4-C5 5°; O1-C2-C14-C15 102°; C15-C16-S17-H32 63°; S18-C19-N20-O21 175°	0.090

**O=C(Nc1cccc2ccnnc12)[C@@H]1C[C@H](S)S[C@@H]1NO**

conformer	shape	ΔE (eV)
1	O1-C2-N3-C4 -6°; C2-N3-C4-C5 28°; O1-C2-C14-C15 -104°; C15-C16-S17-H32 173°; S18-C19-N20-O21 136°; hydrogen bond O21-H···N12 1.92 Å	0.000
2	O1-C2-N3-C4 -6°; C2-N3-C4-C5 27°; O1-C2-C14-C15 -106°; C15-C16-S17-H32 76°; S18-C19-N20-O21 137°; hydrogen bond O21-H···N12 1.94 Å	0.001
3	O1-C2-N3-C4 3°; C2-N3-C4-C5 -3°; O1-C2-C14-C15 33°; C15-C16-S17-H32 -63°; S18-C19-N20-O21 -56°; hydrogen bond O21-H···O1 2.04 Å	0.034
4	O1-C2-N3-C4 2°; C2-N3-C4-C5 -1°; O1-C2-C14-C15 141°; C15-C16-S17-H32 -65°; S18-C19-N20-O21 66°; hydrogen bond N3-H···N12 2.11 Å; hydrogen bond N20-H···O1 2.15 Å	0.132
5	O1-C2-N3-C4 -2°; C2-N3-C4-C5 2°; O1-C2-C14-C15 90°; C15-C16-S17-H32 -72°; S18-C19-N20-O21 -174°; hydrogen bond N20-H···O1 2.13 Å	0.181

**O=C(Nc1cccc2ccnnc12)[C@@H]1C[C@H](S)S[C@H]1NO**

conformer	shape	ΔE (eV)
1	O1-C2-N3-C4 10°; C2-N3-C4-C5 -22°; O1-C2-C14-C15 -11°; C15-C16-S17-H32 -63°; S18-C19-N20-O21 -81°; hydrogen bond O21-H···N12 2.24 Å	0.000
2	O1-C2-N3-C4 10°; C2-N3-C4-C5 -22°; O1-C2-C14-C15 -14°; C15-C16-S17-H32 79°; S18-C19-N20-O21 -81°; hydrogen bond O21-H···N12 2.25 Å	0.051
3	O1-C2-N3-C4 1°; C2-N3-C4-C5 -5°; O1-C2-C14-C15 26°; C15-C16-S17-H32 -63°; S18-C19-N20-O21 79°	0.188
4	O1-C2-N3-C4 3°; C2-N3-C4-C5 -2°; O1-C2-C14-C15 9°; C15-C16-S17-H32 -52°; S18-C19-N20-O21 172°	0.194
5	O1-C2-N3-C4 1°; C2-N3-C4-C5 -2°; O1-C2-C14-C15 128°; C15-C16-S17-H32 79°; S18-C19-N20-O21 75°; hydrogen bond N3-H···N12 2.11 Å	0.216